Acidities (calculated, isolated molecules, 298.15 K, machine-learned potential, ±0.02 eV)

OCCNC(=S)Nc1ccccc1:

ion formed	atom	deprotonation enthalpy (eV)
OCC[N-]C(=S)Nc1ccccc1	N	14.452
OCCNC(=S)[N-]c1ccccc1	N	14.606

C=CCOC(=O)C(N)OC:

ion formed	atom	deprotonation enthalpy (eV)
C=CCOC(=O)[C-](N)OC	C	16.167
C=CCOC(=O)C([NH-])OC	N	16.317